Reaction energies (calculated, isolated molecules, 298.15 K, from a machine-learned potential, ±0.7 kcal/mol):

{"reaction": "CC(C)C(N)C(=O)OCC(N)=O + water, O → CC(C)C(N)C(=O)OCC(=O)O + ammonia, N", "type": "hydrolysis of the C(=O)-N bond", "heat_of_reaction_kcal_per_mol": 2.0, "gibbs_energy_of_reaction_kcal_per_mol": 1.7}